A distorted molecule, computed positions (Å), displacements from the relaxed shape (Å), forces (eV/Å, ±0.009) and work on the way back, half of force times distance (eV). Atoms in the order of the SMILES, hydrogens last

## Nc1cccc(CCO)c1

atom x y z dx dy dz Fx Fy Fz work
N1 -2.229 0.012 2.230 0.000 0.000 0.000 0.120 -0.006 0.154 0.000
C2 -1.590 0.259 1.014 0.000 0.000 0.000 -1.570 0.147 -0.748 0.000
C3 -2.416 0.462 -0.147 -0.087 0.000 0.004 6.965 -0.040 -0.475 0.304
C4 -1.677 0.650 -1.363 0.000 0.000 0.000 -1.468 -0.130 0.971 0.000
C5 -0.290 0.636 -1.434 0.000 0.000 0.000 -0.201 -0.031 0.209 0.000
C6 0.463 0.435 -0.277 0.000 0.000 0.000 0.016 -0.009 0.046 0.000
C7 1.962 0.346 -0.346 0.000 0.000 0.000 -0.006 0.020 0.009 0.000
C8 2.417 -1.064 -0.709 0.000 0.000 0.000 0.014 -0.017 -0.004 0.000
O9 2.032 -2.022 0.259 0.000 0.000 0.000 -0.011 0.006 0.009 0.000
C10 -0.195 0.246 0.937 0.000 0.000 0.000 -0.142 0.032 -0.226 0.000
H11 -1.682 0.245 3.041 0.000 0.000 0.000 -0.002 -0.012 0.053 0.000
H12 -3.158 0.393 2.293 0.000 0.000 0.000 0.029 -0.012 0.011 0.000
H13 -3.410 0.472 -0.105 0.000 0.000 0.000 -3.728 0.034 0.150 0.000
H14 -2.262 0.813 -2.258 0.000 0.000 0.000 0.092 0.022 -0.146 0.000
H15 0.209 0.788 -2.382 0.000 0.000 0.000 -0.046 0.001 0.002 0.000
H16 2.401 0.618 0.614 0.000 0.000 0.000 -0.002 0.000 -0.007 0.000
H17 2.343 1.039 -1.099 0.000 0.000 0.000 -0.001 -0.004 0.002 0.000
H18 3.504 -1.105 -0.752 0.000 0.000 0.000 -0.005 0.000 -0.005 0.000
H19 2.026 -1.333 -1.696 0.000 0.000 0.000 -0.001 0.002 -0.002 0.000
H20 1.075 -1.982 0.343 0.000 0.000 0.000 0.004 -0.005 -0.003 0.000
H21 0.388 0.092 1.838 0.000 0.000 0.000 -0.056 0.002 -0.001 0.000

Sum of the work: 0.304 eV. Energy above the relaxed shape: 0.289 eV